Calculated forces (±0.00018 hartree/bohr), one bond to hydrogen stretched or pressed. Atoms in the order of the SMILES, hydrogens last

| molecule | bond | relaxed length (bohr) | length (bohr) | force on H, away from its neighbour (hartree/bohr) | energy above the relaxed shape (hartree) |
| --- | --- | --- | --- | --- | --- |
| COCC(=O)/C=C\C#N | C3–H14 | 2.076 | 2.490 | -0.0714 | 0.0182 |
| CS[C@@H]1NC(=O)[C@H]1N(C)C | C10–H21 | 2.080 | 2.288 | -0.0470 | 0.0054 |
| C=CO[C@@H](/C=C/OC(F)(F)F)C(=O)O | C1–H15 | 2.037 | 1.793 | 0.1323 | 0.0142 |
| Nc1ccc([C@@H]2CCC2=O)cc1 | C12–H23 | 2.046 | 2.454 | -0.0802 | 0.0200 |
| COc1cccc(CCCO)c1 | O11–H25 | 1.811 | 2.172 | -0.1019 | 0.0230 |
| C=C/C=C/C(=O)C(C)=O | C2–H12 | 2.047 | 2.455 | -0.0801 | 0.0200 |
| CC(=O)C[C@@H](CB(O)O)N=O | C5–H17 | 2.068 | 2.687 | -0.0852 | 0.0357 |
| N#C[C@@](O)(CC=O)c1ccncc1 | C5–H15 | 2.063 | 2.269 | -0.0509 | 0.0058 |